# Calculated isomers of C7H12N2O3 (isolated molecules, 298.15 K, machine-learned potential, ±0.9 kJ/mol)

isomer,enthalpy above the lowest of these (kJ/mol)
NC(=O)[C@@H]1CCCN[C@@H]1C(=O)O,0
NC(=O)[C@@H]1CCCN[C@H]1C(=O)O,8